Conformers (computed, isolated molecules, atoms numbered as in the SMILES, hydrogens last, from a machine-learned potential, ±0.4 kJ/mol):

**FC(F)(F)c1ccc([C@H]2CC[C@@H]2[C@@H]2CO2)cc1**

{"conformer": "1", "shape": "F1-C2-C5-C6 -151°; C7-C8-C9-C10 133°; C11-C12-C13-C14 28°", "delta_e_kj_per_mol": 0.00}
{"conformer": "2", "shape": "F1-C2-C5-C6 -87°; C7-C8-C9-C10 -127°; C11-C12-C13-C14 28°", "delta_e_kj_per_mol": 3.11}
{"conformer": "3", "shape": "F1-C2-C5-C6 -90°; C7-C8-C9-C10 128°; C11-C12-C13-C14 158°", "delta_e_kj_per_mol": 4.10}
{"conformer": "4", "shape": "F1-C2-C5-C6 -162°; C7-C8-C9-C10 30°; C11-C12-C13-C14 -87°", "delta_e_kj_per_mol": 4.47}
{"conformer": "5", "shape": "F1-C2-C5-C6 -40°; C7-C8-C9-C10 -45°; C11-C12-C13-C14 -70°", "delta_e_kj_per_mol": 8.73}

**FC(F)(F)c1ccc([C@H]2CC[C@H]2S)cc1**

{"conformer": "1", "shape": "F1-C2-C5-C6 -150°; C7-C8-C9-C10 165°; C11-C12-S13-H24 57°", "delta_e_kj_per_mol": 0.00}
{"conformer": "2", "shape": "F1-C2-C5-C6 -151°; C7-C8-C9-C10 6°; C11-C12-S13-H24 160°", "delta_e_kj_per_mol": 1.70}
{"conformer": "3", "shape": "F1-C2-C5-C6 -32°; C7-C8-C9-C10 19°; C11-C12-S13-H24 -65°", "delta_e_kj_per_mol": 4.27}
{"conformer": "4", "shape": "F1-C2-C5-C6 151°; C7-C8-C9-C10 -163°; C11-C12-S13-H24 58°", "delta_e_kj_per_mol": 5.93}
{"conformer": "5", "shape": "F1-C2-C5-C6 27°; C7-C8-C9-C10 165°; C11-C12-S13-H24 -87°", "delta_e_kj_per_mol": 6.41}

**FC(F)C1CCC1**

{"conformer": "1", "shape": "F1-C2-C4-C5 171°", "delta_e_kj_per_mol": 0.00}
{"conformer": "2", "shape": "F1-C2-C4-C5 72°", "delta_e_kj_per_mol": 1.75}

**FC(F)[C@H]1CC[C@H]1Br**

{"conformer": "1", "shape": "F1-C2-C4-C5 76°", "delta_e_kj_per_mol": 0.00}
{"conformer": "2", "shape": "F1-C2-C4-C5 66°", "delta_e_kj_per_mol": 2.14}
{"conformer": "3", "shape": "F1-C2-C4-C5 -53°", "delta_e_kj_per_mol": 10.26}
{"conformer": "4", "shape": "F1-C2-C4-C5 -163°", "delta_e_kj_per_mol": 15.72}

**FC(F)[C@H]1CC[C@H]1[C@H]1CO1**

{"conformer": "1", "shape": "F1-C2-C4-C5 -174°; C6-C7-C8-C9 -32°", "delta_e_kj_per_mol": 0.00}
{"conformer": "2", "shape": "F1-C2-C4-C5 -169°; C6-C7-C8-C9 -156°", "delta_e_kj_per_mol": 7.90}
{"conformer": "3", "shape": "F1-C2-C4-C5 -167°; C6-C7-C8-C9 -159°", "delta_e_kj_per_mol": 8.68}
{"conformer": "4", "shape": "F1-C2-C4-C5 -167°; C6-C7-C8-C9 -47°", "delta_e_kj_per_mol": 9.46}
{"conformer": "5", "shape": "F1-C2-C4-C5 -169°; C6-C7-C8-C9 -43°", "delta_e_kj_per_mol": 13.35}

**FC(F)[C@H]1CC[C@@H]1[C@H]1CO1**

{"conformer": "1", "shape": "F1-C2-C4-C5 -174°; C6-C7-C8-C9 -134°", "delta_e_kj_per_mol": 0.00}
{"conformer": "2", "shape": "F1-C2-C4-C5 -49°; C6-C7-C8-C9 113°", "delta_e_kj_per_mol": 4.02}
{"conformer": "3", "shape": "F1-C2-C4-C5 -170°; C6-C7-C8-C9 -28°", "delta_e_kj_per_mol": 8.60}
{"conformer": "4", "shape": "F1-C2-C4-C5 -173°; C6-C7-C8-C9 98°", "delta_e_kj_per_mol": 10.31}
{"conformer": "5", "shape": "F1-C2-C4-C5 66°; C6-C7-C8-C9 -28°", "delta_e_kj_per_mol": 11.04}